# Heats of reaction (calculated, isolated molecules, 298.15 K, machine-learned potential, ±1 kcal/mol)

reaction: reaction enthalpy (kcal/mol)
- ON=Cc1nsnc1C(CB(O)O)c1nnns1 + methane, C -> C=NO + Cc1nsnc1C(CB(O)O)c1nnns1: 8.4
- ON=Cc1nsnc1C(CB(O)O)c1nnns1 + methane, C -> Cc1nsnc1C=NO + OB(O)CCc1nnns1: 4.3
- ON=Cc1nsnc1C(CB(O)O)c1nnns1 + chlorine, ClCl -> ON=Cc1nsnc1C(c1nnns1)C(Cl)B(O)O + hydrogen chloride, Cl: -28.6
- ON=Cc1nsnc1C(CB(O)O)c1nnns1 + hydrogen, [H][H] -> ONCc1nsnc1C(CB(O)O)c1nnns1: -12.5
- ON=Cc1nsnc1C(CB(O)O)c1nnns1 + chlorine, ClCl -> ON=Cc1nsnc1C(Cl)(CB(O)O)c1nnns1 + hydrogen chloride, Cl: -20.0